## Computed geometry (gas phase, Å, at the energy minimum)

### COC[C@@H](CC=O)CCC(=O)O, C8H14O4

26
COC[C@@H](CC=O)CCC(=O)O
O 0.266 1.865 -3.182
C -0.338 1.263 -0.105
H -0.339 2.177 -0.708
H -1.248 -0.817 1.438
C 0.286 2.498 1.772
C -1.073 -1.545 0.645
H 0.396 -2.045 -0.826
H 2.134 0.692 -0.981
H 0.323 3.425 1.192
H -0.709 2.409 2.219
H 1.024 -1.142 0.533
H -1.988 -4.034 2.400
H -1.966 -1.531 0.015
O -2.112 -3.154 2.024
C 0.178 -1.217 -0.150
H -0.727 -0.047 -1.713
C -1.004 -2.899 1.293
O -0.101 -3.688 1.197
H 1.031 2.536 2.560
O 0.579 1.382 0.964
C 1.286 1.337 -2.806
H 2.245 1.569 -3.303
C 0.060 0.071 -0.962
H 1.778 -0.578 -2.119
C 1.373 0.342 -1.685
H -1.353 1.132 0.289

Rotational constants (GHz): 1.295, 0.442, 0.368

### CN(C)[C@@]12CCCO[C@@H]1CCC[C@H](Cl)C2, C12H22ClNO

37
CN(C)[C@@]12CCCO[C@@H]1CCC[C@H](Cl)C2
C 2.295 1.617 0.191
H -0.629 -0.931 -3.627
H 3.102 0.055 1.440
H -3.209 1.720 0.345
C -2.608 0.977 -0.178
H -2.168 1.441 -1.056
N -1.583 0.488 0.737
H -1.943 -1.298 -1.157
H 0.353 1.154 2.157
C 1.710 0.803 -0.963
O -0.326 0.488 -2.252
C 0.075 -0.755 -2.815
C -0.977 -1.507 -0.695
Cl 1.344 -0.302 3.694
H 1.700 2.526 0.317
C 0.184 0.717 -0.942
H -3.050 0.394 2.194
H 1.954 1.311 -1.898
H 3.298 1.944 -0.088
C -0.487 -0.260 0.074
H 2.182 -0.181 -1.008
H 1.302 -1.306 0.687
H -2.679 -1.187 1.503
H 0.994 -2.076 -1.359
C 1.080 0.353 2.031
H -1.561 -0.414 2.649
H -3.287 0.186 -0.525
C 2.404 0.892 1.527
H -1.120 -2.336 -0.001
H -0.294 -2.811 -2.285
C 0.010 -1.888 -1.791
C 0.491 -0.746 1.155
H 2.815 1.575 2.271
H -0.171 1.717 -0.690
H 1.076 -0.671 -3.248
H -0.035 -1.460 1.784
C -2.240 -0.230 1.820

Rotational constants (GHz): 0.753, 0.435, 0.352

### CN(C)[C@@]12CCCO[C@H]1CCC[C@@H](Cl)C2, C12H22ClNO

37
CN(C)[C@@]12CCCO[C@H]1CCC[C@@H](Cl)C2
C -2.484 -0.355 1.354
H -1.434 1.491 1.586
H -1.317 -0.553 3.150
H -0.643 -2.036 -2.290
C -1.594 -1.161 2.278
H 3.517 0.772 -1.460
H -1.193 1.503 -2.097
C -0.853 -1.695 -1.275
H 0.736 2.003 0.937
C 0.377 -0.505 1.151
H -3.342 0.024 1.912
C 0.444 1.686 -0.068
H -2.867 -1.000 0.563
C 1.718 -1.119 0.781
C 2.570 0.490 -0.999
C 1.711 1.738 -0.927
H 1.583 -1.845 -0.021
C -1.684 0.801 0.772
O -0.421 -1.588 1.613
H -2.447 0.260 -1.900
H 3.752 -0.692 0.337
H -1.191 0.090 -3.135
C 2.811 -0.141 0.371
H -1.916 -1.890 -1.079
H -0.277 -2.291 -0.581
N -0.504 -0.281 -1.209
H -2.280 1.372 0.060
H 2.038 -1.679 1.661
H 0.545 0.170 2.005
H 2.315 2.558 -0.543
H 2.942 0.633 1.134
C -0.354 0.371 0.103
H 2.086 -0.234 -1.653
C -1.383 0.435 -2.119
Cl 1.354 2.266 -2.619
H -2.087 -2.065 2.632
H -0.227 2.467 -0.427

Rotational constants (GHz): 0.849, 0.443, 0.369

### CN(C)[C@@]12CCCO[C@H]1CCC[C@H](Cl)C2, C12H22ClNO

37
CN(C)[C@@]12CCCO[C@H]1CCC[C@H](Cl)C2
H 0.973 -1.886 -2.228
C -0.086 0.007 0.512
C -0.792 2.369 0.596
H -0.325 -0.749 -2.459
H -2.021 -0.046 -1.312
H -0.131 -1.002 2.409
C 2.249 1.130 0.093
H -1.177 0.394 2.343
N -0.697 1.150 -0.190
H 1.165 1.056 1.923
H 1.827 2.074 -0.246
H -2.364 -1.847 2.464
C -1.550 -2.542 0.603
H 0.855 -1.837 0.074
C 1.303 0.422 1.046
H -2.191 1.704 -1.522
H -2.818 0.925 -0.068
H 3.533 0.860 -1.572
H 2.020 -0.014 -3.113
C -2.014 -1.430 1.518
H 0.169 2.661 1.011
H 1.804 -0.478 1.408
H -1.127 3.170 -0.062
C 0.111 -1.206 -0.433
H -2.856 -0.920 1.054
H 3.084 -0.643 -0.788
C 2.700 0.328 -1.113
C 1.577 0.177 -2.135
H -1.516 2.300 1.420
H 1.052 1.129 -2.207
O -1.058 -2.002 -0.607
C 0.571 -0.938 -1.867
C -1.999 0.909 -0.801
C -0.852 -0.478 1.774
Cl 3.706 1.599 1.056
H -0.764 -3.134 1.092
H -2.363 -3.211 0.328

Rotational constants (GHz): 0.821, 0.388, 0.363

### C#CC[C@@H]1CN1c1ccc(OC)cc1, C12H13NO

27
C#CC[C@@H]1CN1c1ccc(OC)cc1
H 4.277 -2.103 3.246
H 0.413 -0.478 -1.704
C 0.646 -0.366 -0.653
C -1.875 0.552 -3.547
C -0.137 0.486 0.131
C 2.017 -0.895 1.258
H 2.595 -1.780 3.720
C -1.155 0.147 -4.425
C -2.496 1.213 0.147
C -2.725 1.012 -2.450
H 1.464 0.096 3.091
H -3.025 2.155 0.130
C 1.709 -1.051 -0.095
C 0.172 0.640 1.474
C 1.248 -0.045 2.044
C -2.244 0.486 -1.122
O 3.084 -1.613 1.710
H -3.752 0.687 -2.626
H -0.421 1.305 2.088
C 3.417 -1.463 3.074
N -1.176 1.231 -0.478
H -2.723 2.102 -2.417
H -2.612 0.619 1.045
H -0.529 -0.199 -5.209
H -2.176 -0.594 -1.047
H 3.681 -0.430 3.307
H 2.319 -1.715 -0.691

Rotational constants (GHz): 1.651, 0.334, 0.284

### FC(F)(F)OC[P@@H]C(F)(F)F, C3H3F6OP

14
FC(F)(F)OC[P@@H]C(F)(F)F
C -2.127 -0.236 0.656
F 1.720 -1.490 -1.268
C 0.198 0.726 -0.616
F -3.264 0.015 1.317
H 0.771 1.577 -0.987
C 2.071 -0.632 -0.306
O 1.007 -0.051 0.274
F 2.891 0.262 -0.871
H -0.723 1.566 1.492
F 2.739 -1.287 0.620
P -1.299 1.388 0.219
F -2.449 -0.891 -0.471
F -1.413 -1.072 1.407
H -0.122 0.124 -1.467

Rotational constants (GHz): 1.889, 0.487, 0.454